Electron affinities of radicals (calculated, gas phase, 298.15 K, machine-learned potential, ±0.5 kcal/mol)

| radical | anion | electron affinity (kcal/mol) |
| --- | --- | --- |
| CC(C)(CN)C[O] | CC(C)(CN)C[O-] | 50.3 |
| [CH2]C(=O)NCC=CCN | [CH2-]C(=O)NCC=CCN | 40.9 |
| CC(=O)[N]CC=CCN | CC(=O)[N-]CC=CCN | 67.7 |
| [O]N=Cc1nnc(O)o1 | [O-]N=Cc1nnc(O)o1 | 55.8 |
| [O]c1nnc(C=NO)o1 | [O-]c1nnc(C=NO)o1 | 82.9 |
| C=CCC#C[CH]C(N)=O | C=CCC#C[CH-]C(N)=O | 42.7 |
| C=CCC#CCC([NH])=O | C=CCC#CCC([NH-])=O | 71.7 |
| COC1=C(O)N=N[N]1 | COc1[n-]nnc1O | 59.8 |
| COc1[nH]nnc1[O] | COc1[nH]nnc1[O-] | 44.9 |